Conformers of CO[C@]1(N)CC[C@H](/C=N\O)[C@@](Cl)(/C=N/O)[C@H]1[C@@H](C)c1cccnc1, calculated (gas phase, atoms numbered as in the SMILES, hydrogens last, from a machine-learned potential, ±0.4 kJ/mol)

| conformer | shape | relative energy (kJ/mol) |
| --- | --- | --- |
| 1 | C1-O2-C3-N4 62°; O2-C3-N4-H28 -71°; C6-C7-C8-N9 76°; C8-N9-O10-H36 176°; C7-C11-C13-N14 -75°; O2 on C3 equatorial; N4 on C3 axial; C8 on C7 axial; Cl12 on C11 equatorial; C13 on C11 axial; C17 on C16 equatorial | 0.00 |
| 2 | C1-O2-C3-N4 58°; O2-C3-N4-H28 49°; C6-C7-C8-N9 138°; C8-N9-O10-H36 178°; C7-C11-C13-N14 -114° | 4.81 |
| 3 | C1-O2-C3-N4 60°; O2-C3-N4-H28 -75°; C6-C7-C8-N9 74°; C8-N9-O10-H36 178°; C7-C11-C13-N14 -1° | 11.79 |
| 4 | C1-O2-C3-N4 69°; O2-C3-N4-H28 45°; C6-C7-C8-N9 130°; C8-N9-O10-H36 -179°; C7-C11-C13-N14 -151°; O2 on C3 axial; N4 on C3 equatorial; C8 on C7 equatorial; Cl12 on C11 axial; C13 on C11 equatorial; C17 on C16 axial | 18.29 |
| 5 | C1-O2-C3-N4 56°; O2-C3-N4-H28 -73°; C6-C7-C8-N9 -19°; C8-N9-O10-H36 -178°; C7-C11-C13-N14 -112° | 20.75 |